**Vibrations, calculated (isolated molecules, harmonic)**

**C[C@H]1CC[C@H](O)[C@@H](C=O)C1, C8H14O2**

Vibrational wavenumbers, cm⁻¹: 87, 103, 159, 212, 236, 250, 274, 321, 349, 388, 414, 434, 493, 539, 585, 709, 780, 839, 846, 906, 932, 962, 991, 1026, 1051, 1055, 1088, 1114, 1139, 1150, 1161, 1205, 1246, 1266, 1285, 1308, 1324, 1336, 1343, 1365, 1387, 1400, 1404, 1416, 1429, 1446, 1488, 1496, 1504, 1506, 1507, 1765, 2922, 2982, 2999, 3002, 3010, 3018, 3028, 3036, 3062, 3075, 3097, 3102, 3111, 3795
Zero-point energy: 558 kJ/mol
Entropy at 298.15 K (vibrations below 60 cm^-1 counted as 60): 404.1 J/(mol K)
Rotational constants (GHz): 2.205, 0.957, 0.711

**C[C@H]1CC[C@@H](O)[C@@H](C=O)C1, C8H14O2**

Vibrational wavenumbers, cm⁻¹: 86, 116, 160, 211, 231, 243, 263, 324, 350, 388, 432, 467, 494, 547, 663, 744, 789, 832, 855, 904, 930, 954, 972, 991, 1018, 1049, 1075, 1094, 1127, 1158, 1164, 1202, 1253, 1265, 1281, 1304, 1335, 1341, 1352, 1387, 1390, 1394, 1410, 1415, 1426, 1445, 1481, 1485, 1499, 1505, 1507, 1763, 2927, 2993, 3000, 3014, 3025, 3029, 3035, 3037, 3074, 3082, 3096, 3104, 3109, 3789
Zero-point energy: 559 kJ/mol
Entropy at 298.15 K (vibrations below 60 cm^-1 counted as 60): 402.1 J/(mol K)
Rotational constants (GHz): 2.183, 0.998, 0.795